Proton affinity by substituent (computed, isolated molecules, 298.15 K, ±0.5 kcal/mol):

substituent: molecule, product, proton affinity (kcal/mol)
- methoxy: COCC(=O)OC(=O)CN, COCC(=O)OC(=[OH+])CN, 195.6
- tert-butyl: CC(C)(C)CC(=O)OC(=O)CN, CC(C)(C)CC(=O)OC(=[OH+])CN, 202.1
- H: CC(=O)OC(=O)CN, CC(=O)OC(=[OH+])CN, 206.1
- ethyl: CCCC(=O)OC(=O)CN, CCCC(=O)OC(=[OH+])CN, 208.2
- methoxycarbonyl: COC(=O)CC(=O)OC(=O)CN, COC(=O)CC(=O)OC(=[OH+])CN, 208.5
- dimethylphosphino: CP(C)CC(=O)OC(=O)CN, CP(C)CC(=O)OC(=[OH+])CN, 209.6